**Bond strengths (computed, isolated molecules, 298.15 K, from a machine-learned potential, ±2 kJ/mol)**

c1cnc(C2CC2)cn1

bond: radicals formed | bond dissociation enthalpy (kJ/mol)
- C-H: c1cnc([C]2CC2)cn1 + hydrogen atom, [H] | 422
- C-H: [c]1nccnc1C1CC1 + hydrogen atom, [H] | 447
- C-H: [c]1cncc(C2CC2)n1 + hydrogen atom, [H] | 448
- C-H: [c]1cnc(C2CC2)cn1 + hydrogen atom, [H] | 452
- C-H: [CH]1CC1c1cnccn1 + hydrogen atom, [H] | 456
- C-C: [c]1cnccn1 + [CH]1CC1 | 466

Brc1ncccc1Cc1ccccc1

- C-Br: bromine atom, [Br] + [c]1ncccc1Cc1ccccc1 | 326
- C-H: Brc1ncccc1[CH]c1ccccc1 + hydrogen atom, [H] | 352
- C-C: [CH2]c1cccnc1Br + phenyl radical, [c]1ccccc1 | 383
- C-C: Brc1[c]cccn1 + benzyl radical, [CH2]c1ccccc1 | 391
- C-H: Brc1n[c]ccc1Cc1ccccc1 + hydrogen atom, [H] | 455
- C-H: Brc1ncccc1Cc1c[c]ccc1 + hydrogen atom, [H] | 471
- C-H: Brc1ncc[c]c1Cc1ccccc1 + hydrogen atom, [H] | 472
- C-H: Brc1ncccc1Cc1[c]cccc1 + hydrogen atom, [H] | 472
- C-H: Brc1ncccc1Cc1cc[c]cc1 + hydrogen atom, [H] | 473
- C-H: Brc1nc[c]cc1Cc1ccccc1 + hydrogen atom, [H] | 476

C#Cc1cccnc1-c1ccccc1

- C-H: C#Cc1cc[c]nc1-c1ccccc1 + hydrogen atom, [H] | 448
- C-H: C#Cc1cccnc1-c1[c]cccc1 + hydrogen atom, [H] | 465
- C-H: C#Cc1cccnc1-c1c[c]ccc1 + hydrogen atom, [H] | 471
- C-H: C#Cc1cccnc1-c1cc[c]cc1 + hydrogen atom, [H] | 472
- C-H: C#Cc1[c]ccnc1-c1ccccc1 + hydrogen atom, [H] | 474
- C-C: C#Cc1[c]nccc1 + phenyl radical, [c]1ccccc1 | 474
- C-H: C#Cc1c[c]cnc1-c1ccccc1 + hydrogen atom, [H] | 476
- C-H: [C]#Cc1cccnc1-c1ccccc1 + hydrogen atom, [H] | 546
- C-C: [C]#C + [c]1cccnc1-c1ccccc1 | 571

C#Cc1cccnc1Br

- C-Br: C#Cc1[c]nccc1 + bromine atom, [Br] | 323
- C-H: C#Cc1cc[c]nc1Br + hydrogen atom, [H] | 454
- C-H: C#Cc1[c]ccnc1Br + hydrogen atom, [H] | 475
- C-H: C#Cc1c[c]cnc1Br + hydrogen atom, [H] | 478
- C-H: [C]#Cc1cccnc1Br + hydrogen atom, [H] | 553
- C-C: [C]#C + Brc1[c]cccn1 | 584

C#Cc1cccnc1C

- C-H: C#Cc1cccnc1[CH2] + hydrogen atom, [H] | 379
- C-C: C#Cc1[c]nccc1 + methyl radical, [CH3] | 424
- C-H: C#Cc1cc[c]nc1C + hydrogen atom, [H] | 450
- C-H: C#Cc1[c]ccnc1C + hydrogen atom, [H] | 474
- C-H: C#Cc1c[c]cnc1C + hydrogen atom, [H] | 475
- C-H: [C]#Cc1cccnc1C + hydrogen atom, [H] | 548
- C-C: [C]#C + Cc1[c]cccn1 | 586